## Reaction enthalpies from bond strengths, computed (gas phase, 298.15 K, bond dissociation enthalpies in kcal/mol, ±0.5 kcal/mol)

CCC(=O)OO + chlorine (ClCl) → O=C(CCl)OO + chloromethane (CCl)
Broken: C-C in CCC(=O)OO 86.8, Cl-Cl in chlorine (ClCl) 57.8
Formed: C-Cl in O=C(CCl)OO 74.5, C-Cl in chloromethane (CCl) 83.6
ΔH = 144.6 - 158.1 = -13.5 kcal/mol

N#CCOC(=O)CC=O + water (O) → N#CCOC(=O)C(O)C=O + hydrogen ([H][H])
Broken: C-H in N#CCOC(=O)CC=O 91.5, O-H in water (O) 118.6
Formed: C-O in N#CCOC(=O)C(O)C=O 85.2, H-H in hydrogen ([H][H]) 104.1
ΔH = 210.1 - 189.3 = 20.8 kcal/mol

OCC#CCCl + hydrogen peroxide (OO) → OCO + OC#CCCl
Broken: C-C in OCC#CCCl 120.3, O-O in hydrogen peroxide (OO) 50.1
Formed: C-O in OCO 98.7, C-O in OC#CCCl 122.7
ΔH = 170.4 - 221.4 = -51.0 kcal/mol

C=CCCOC=O + hydrogen peroxide (OO) → C=CCCO + performic acid (O=COO)
Broken: C-O in C=CCCOC=O 92.1, O-O in hydrogen peroxide (OO) 50.1
Formed: C-O in C=CCCO 95.5, O-O in performic acid (O=COO) 47.4
ΔH = 142.2 - 142.9 = -0.7 kcal/mol

CCCOC(=O)C(N)N + water (O) → NC(N)C(=O)O + 1-propanol (CCCO)
Broken: C-O in CCCOC(=O)C(N)N 99.2, O-H in water (O) 118.6
Formed: C-O in NC(N)C(=O)O 109.6, O-H in 1-propanol (CCCO) 104.6
ΔH = 217.8 - 214.2 = 3.6 kcal/mol

NC(=O)CCC=O + water (O) → NC(=O)CCO + formaldehyde (C=O)
Broken: C-C in NC(=O)CCC=O 85.2, O-H in water (O) 118.6
Formed: C-O in NC(=O)CCO 97.1, C-H in formaldehyde (C=O) 88.1
ΔH = 203.8 - 185.2 = 18.6 kcal/mol

O=CCC=CC(=O)CO + water (O) → OCO + O=CC=CCC=O
Broken: C-C in O=CCC=CC(=O)CO 82.6, O-H in water (O) 118.6
Formed: C-O in OCO 98.7, C-H in O=CC=CCC=O 90.7
ΔH = 201.2 - 189.4 = 11.8 kcal/mol

C#CCCCC[N+](=O)[O-] + hydrogen sulfide (S) → C#CCCS + CC[N+](=O)[O-]
Broken: C-C in C#CCCCC[N+](=O)[O-] 92.3, S-H in hydrogen sulfide (S) 90.9
Formed: C-S in C#CCCS 75.7, C-H in CC[N+](=O)[O-] 102.9
ΔH = 183.2 - 178.6 = 4.6 kcal/mol